# Computed bonds broken and formed (isolated molecules, 298.15 K, bond dissociation enthalpies in kJ/mol, machine-learned potential, ±2 kJ/mol)

CC(CN(C)C)[N+](=O)[O-] + CCl → CC + CN(C)CC(Cl)[N+](=O)[O-]
Broken: C-C in CC(CN(C)C)[N+](=O)[O-] 379.3, C-Cl in CCl 349.7
Formed: C-C in CC 376.5, C-Cl in CN(C)CC(Cl)[N+](=O)[O-] 331.1
ΔH = 729.0 - 707.6 = 21.4 kJ/mol

CC(CO)CBr + S → CC(CBr)C(O)S + [H][H]
Broken: C-H in CC(CO)CBr 399.6, S-H in S 380.5
Formed: C-S in CC(CBr)C(O)S 299.8, H-H in [H][H] 435.4
ΔH = 780.1 - 735.2 = 44.9 kJ/mol